## Computed electron affinities of radicals (gas phase, 298.15 K, ±3 kJ/mol)

radical,anion,electron affinity (kJ/mol)
CC(=O)OCC=Cc1cccc(C[NH])c1,CC(=O)OCC=Cc1cccc(C[NH-])c1,136
[CH2]C(=O)OCC=Cc1cccc(Cl)c1,[CH2-]C(=O)OCC=Cc1cccc(Cl)c1,193
[CH2]C(=O)OCC=Cc1cccc(CN)c1,[CH2-]C(=O)OCC=Cc1cccc(CN)c1,200
[CH2]C(=O)OCC=Cc1cccc(CO)c1,[CH2-]C(=O)OCC=Cc1cccc(CO)c1,231
CC(=O)OCC=Cc1cccc(C[O])c1,CC(=O)OCC=Cc1cccc(C[O-])c1,242